**Proton affinities, calculated (isolated molecules, 298.15 K, ±0.5 kcal/mol)**

**CC(=O)c1ccnc([N+](=O)[O-])n1**

{"ion_formed": "CC(=O)c1ccnc([N+](=O)[O-])[nH+]1", "atom": "N", "proton_affinity_kcal_per_mol": 200.6}
{"ion_formed": "CC(=O)c1cc[nH+]c([N+](=O)[O-])n1", "atom": "N", "proton_affinity_kcal_per_mol": 199.3}
{"ion_formed": "CC(=[OH+])c1ccnc([N+](=O)[O-])n1", "atom": "O", "proton_affinity_kcal_per_mol": 189.6}

**CC(=O)c1nccc(-c2cccs2)n1**

{"ion_formed": "CC(=O)c1nc(-c2cccs2)cc[nH+]1", "atom": "N", "proton_affinity_kcal_per_mol": 227.9}
{"ion_formed": "CC(=O)c1nccc(-c2cccs2)[nH+]1", "atom": "N", "proton_affinity_kcal_per_mol": 225.1}
{"ion_formed": "CC(=[OH+])c1nccc(-c2cccs2)n1", "atom": "O", "proton_affinity_kcal_per_mol": 212.8}

**CC(=O)c1nccc(C(=O)O)n1**

{"ion_formed": "CC(=O)c1nccc(C(=O)O)[nH+]1", "atom": "N", "proton_affinity_kcal_per_mol": 213.7}
{"ion_formed": "CC(=O)c1nc(C(=O)O)cc[nH+]1", "atom": "N", "proton_affinity_kcal_per_mol": 211.4}
{"ion_formed": "CC(=[OH+])c1nccc(C(=O)O)n1", "atom": "O", "proton_affinity_kcal_per_mol": 202.0}
{"ion_formed": "CC(=O)c1nccc(C(O)=[OH+])n1", "atom": "O", "proton_affinity_kcal_per_mol": 193.5}

**CC(=O)c1nccc(C2CCC2)n1**

{"ion_formed": "CC(=O)c1nccc(C2CCC2)[nH+]1", "atom": "N", "proton_affinity_kcal_per_mol": 225.6}
{"ion_formed": "CC(=O)c1nc(C2CCC2)cc[nH+]1", "atom": "N", "proton_affinity_kcal_per_mol": 224.1}
{"ion_formed": "CC(=[OH+])c1nccc(C2CCC2)n1", "atom": "O", "proton_affinity_kcal_per_mol": 211.7}

**CC(=O)c1nccc(O)n1**

{"ion_formed": "CC(=O)c1nc(O)cc[nH+]1", "atom": "N", "proton_affinity_kcal_per_mol": 221.1}
{"ion_formed": "CC(=O)c1nccc(O)[nH+]1", "atom": "N", "proton_affinity_kcal_per_mol": 214.2}
{"ion_formed": "CC(=[OH+])c1nccc(O)n1", "atom": "O", "proton_affinity_kcal_per_mol": 207.3}
{"ion_formed": "CC(=O)c1nccc([OH2+])n1", "atom": "O", "proton_affinity_kcal_per_mol": 165.0}

**CC(=O)c1nccc(S(C)=O)n1**

{"ion_formed": "CC(=O)c1nccc(S(C)=O)[nH+]1", "atom": "N", "proton_affinity_kcal_per_mol": 215.7}
{"ion_formed": "CC(=O)c1nc(S(C)=O)cc[nH+]1", "atom": "N", "proton_affinity_kcal_per_mol": 215.1}
{"ion_formed": "CC(=O)c1nccc(S(C)=[OH+])n1", "atom": "O", "proton_affinity_kcal_per_mol": 210.5}
{"ion_formed": "CC(=[OH+])c1nccc(S(C)=O)n1", "atom": "O", "proton_affinity_kcal_per_mol": 203.4}

**CC(=O)c1nccc([N+](=O)[O-])n1**

{"ion_formed": "CC(=O)c1nc([N+](=O)[O-])cc[nH+]1", "atom": "N", "proton_affinity_kcal_per_mol": 206.0}
{"ion_formed": "CC(=O)c1nccc([N+](=O)[O-])[nH+]1", "atom": "N", "proton_affinity_kcal_per_mol": 204.5}
{"ion_formed": "CC(=[OH+])c1nccc([N+](=O)[O-])n1", "atom": "O", "proton_affinity_kcal_per_mol": 198.2}

**CC(=O)c1nccc([Si](C)(C)C)n1**

{"ion_formed": "CC(=O)c1nccc([Si](C)(C)C)[nH+]1", "atom": "N", "proton_affinity_kcal_per_mol": 229.4}
{"ion_formed": "CC(=O)c1nc([Si](C)(C)C)cc[nH+]1", "atom": "N", "proton_affinity_kcal_per_mol": 225.3}
{"ion_formed": "CC(=[OH+])c1nccc([Si](C)(C)C)n1", "atom": "O", "proton_affinity_kcal_per_mol": 213.2}